## Bond strengths (computed, isolated molecules, 298.15 K, some bonds left out, ±2 kJ/mol)

### CC(=O)NN=CC=CC(C)(C)C

bond: radicals formed, bond dissociation enthalpy (kJ/mol)
- C-C: [CH]=NNC(C)=O + [CH]=CC(C)(C)C, 464
- C-H: CC(=O)NN=CC=[C]C(C)(C)C + hydrogen atom ([H]), 455
- C-H: CC(=O)NN=[C]C=CC(C)(C)C + hydrogen atom ([H]), 432
- C-H: [CH2]C(C)(C)C=CC=NNC(C)=O + hydrogen atom ([H]), 428
- C-C: [CH]=CC=NNC(C)=O + tert-butyl radical (C[C](C)C), 417
- C-H: CC(=O)NN=C[C]=CC(C)(C)C + hydrogen atom ([H]), 413
- C-H: [CH2]C(=O)NN=CC=CC(C)(C)C + hydrogen atom ([H]), 411
- N-H: CC(=O)[N]N=CC=CC(C)(C)C + hydrogen atom ([H]), 396
- C-C: methyl radical ([CH3]) + CC(C)(C)C=CC=NN[C]=O, 373
- C-N: acetyl radical (C[C]=O) + CC(C)(C)C=CC=N[NH], 335
- N-N: CC([NH])=O + CC(C)(C)C=CC=[N], 301
- C-C: C[C](C)C=CC=NNC(C)=O + methyl radical ([CH3]), 279

### CC(=O)OC=CC=N

- C-H: CC(=O)O[C]=CC=N + hydrogen atom ([H]), 471
- C-H: CC(=O)OC=[C]C=N + hydrogen atom ([H]), 460
- C-C: [CH]=COC(C)=O + [CH]=N, 442
- C-O: CC([O])=O + [CH]=CC=N, 421
- C-H: [CH2]C(=O)OC=CC=N + hydrogen atom ([H]), 411
- C-C: methyl radical ([CH3]) + N=CC=CO[C]=O, 403
- C-H: CC(=O)OC=C[C]=N + hydrogen atom ([H]), 401
- N-H: CC(=O)OC=CC=[N] + hydrogen atom ([H]), 380
- C-O: acetyl radical (C[C]=O) + N=CC=C[O], 299

### CC(=O)OC=CC=NF

- C-H: CC(=O)OC=[C]C=NF + hydrogen atom ([H]), 481
- C-H: CC(=O)O[C]=CC=NF + hydrogen atom ([H]), 476
- C-O: CC([O])=O + [CH]=CC=NF, 426
- C-H: [CH2]C(=O)OC=CC=NF + hydrogen atom ([H]), 411
- C-C: methyl radical ([CH3]) + O=[C]OC=CC=NF, 408
- C-O: acetyl radical (C[C]=O) + [O]C=CC=NF, 299
- F-N: CC(=O)OC=CC=[N] + fluorine atom ([F]), 288

### CC(C)(C)C=CC=N

- C-H: CC(C)(C)[C]=CC=N + hydrogen atom ([H]), 454
- C-H: CC(C)(C)C=[C]C=N + hydrogen atom ([H]), 441
- C-C: [CH]=CC(C)(C)C + [CH]=N, 434
- C-H: [CH2]C(C)(C)C=CC=N + hydrogen atom ([H]), 431
- C-C: tert-butyl radical (C[C](C)C) + [CH]=CC=N, 416
- C-H: CC(C)(C)C=C[C]=N + hydrogen atom ([H]), 405
- N-H: CC(C)(C)C=CC=[N] + hydrogen atom ([H]), 381
- C-C: methyl radical ([CH3]) + C[C](C)C=CC=N, 289